# Calculated tautomers (gas phase, 298.15 K, ±2 kJ/mol)

| tautomer A | tautomer B | ΔH (A to B) (kJ/mol) | ΔG (A to B) (kJ/mol) |
| --- | --- | --- | --- |
| CN(C)CNC(=O)OCC(F)(F)F | CN(C)CN=C(O)OCC(F)(F)F | 64 | 67 |
| CN(C)CNC(=O)OCC(N)=O | CN(C)CN=C(O)OCC(=N)O | 112 | 114 |
| CN(C)CNC(=O)OCC(N)=O | CN(C)CN=C(O)OC=C(N)O | 159 | 163 |
| CN(C)CNC(=O)OCC(N)=O | CN(C)CN=C(O)OCC(N)=O | 61 | 61 |
| CN(C)CNC(=O)OCC(N)=O | CN(C)CNC(=O)OCC(=N)O | 53 | 51 |